Calculated vibrations of Cc1cccc(O[C@]2(N(C)C)CC[C@H]3CCNC[C@H]3C2)c1, C18H28N2O (gas phase, harmonic)

Harmonic vibrations (cm^-1): 34, 36, 40, 63, 83, 98, 125, 146, 162, 195, 214, 232, 238, 248, 254, 276, 306, 321, 329, 357, 373, 385, 394, 437, 453, 463, 481, 513, 524, 543, 568, 589, 598, 635, 648, 707, 732, 759, 781, 796, 820, 834, 854, 894, 896, 904, 926, 939, 949, 968, 979, 985, 1008, 1012, 1018, 1028, 1034, 1048, 1064, 1068, 1074, 1091, 1101, 1108, 1123, 1147, 1153, 1168, 1173, 1180, 1181, 1188, 1196, 1224, 1257, 1273, 1283, 1288, 1297, 1301, 1309, 1316, 1340, 1342, 1348, 1359, 1364, 1374, 1379, 1392, 1395, 1406, 1416, 1422, 1441, 1461, 1469, 1478, 1478, 1486, 1490, 1494, 1497, 1501, 1502, 1506, 1507, 1512, 1517, 1525, 1526, 1638, 1647, 2948, 2968, 3007, 3008, 3021, 3023, 3028, 3036, 3040, 3047, 3055, 3059, 3068, 3071, 3083, 3084, 3086, 3100, 3101, 3103, 3126, 3135, 3144, 3175, 3189, 3203, 3212, 3496
Zero-point energy: 1152.1 kJ/mol
Entropy at 298.15 K (vibrations below 60 cm^-1 counted as 60): 599.7 J/(mol K)
Rotational constants (GHz): 0.405, 0.248, 0.194